One bond to hydrogen stretched or pressed, calculated positions (Å) and forces (eV/Å, ±0.009). Atoms in the order of the SMILES, hydrogens last

molecule              bond    relaxed length (Å)  length (Å)  force on H, away from its neighbour (eV/Å)  energy above the relaxed shape (eV)
C=Cc1cc(C#N)[nH]n1    C1–H11  1.083               1.298       -4.183                                      0.553
NC/C=C/C=C/C=C\C(F)F  N1–H13  1.010               1.212       -4.748                                      0.591

# C=Cc1cc(C#N)[nH]n1

14
positions, forces
C 1.273 -1.703 -1.735 2.911 1.734 1.536
C 0.027 -1.398 -1.368 0.221 0.188 0.164
C -0.313 -0.394 -0.368 -0.027 0.008 0.013
C 0.534 0.441 0.394 -0.051 0.008 0.015
C -0.324 1.184 1.174 0.030 -0.010 -0.015
C -0.073 2.191 2.143 -0.017 -0.057 -0.053
N 0.119 3.013 2.935 0.012 0.052 0.048
N -1.583 0.783 0.860 0.012 -0.015 -0.010
N -1.598 -0.172 -0.071 0.015 0.003 -0.001
H 1.462 -2.456 -2.483 0.192 0.035 0.026
H 2.303 -1.111 -1.212 -3.312 -1.915 -1.692
H -0.819 -1.902 -1.816 0.020 -0.039 -0.036
H 1.606 0.502 0.388 0.017 0.003 0.001
H -2.445 1.121 1.247 -0.021 0.006 0.004

# NC/C=C/C=C/C=C\C(F)F

22
positions, forces
N 0.718 2.469 3.880 -1.258 2.938 2.937
C 0.022 2.652 2.606 -0.225 0.137 0.070
C 0.664 1.810 1.554 0.042 -0.044 0.060
C 0.002 0.932 0.787 0.001 -0.002 0.004
C 0.639 0.126 -0.233 -0.004 0.018 0.013
C -0.017 -0.754 -1.014 0.027 0.012 0.003
C 0.663 -1.545 -2.019 0.001 -0.018 0.000
C 0.119 -2.443 -2.854 0.002 -0.006 -0.003
C -1.321 -2.797 -2.907 -0.010 0.025 0.010
F -1.809 -2.570 -4.159 0.000 -0.001 -0.008
F -1.482 -4.130 -2.671 0.002 -0.014 0.002
H 0.575 1.527 4.218 -0.175 0.026 0.210
H 0.270 3.220 4.719 1.577 -3.074 -3.265
H 0.122 3.705 2.332 0.000 -0.003 0.004
H -1.050 2.428 2.644 0.024 0.008 -0.020
H 1.736 1.928 1.436 0.010 0.003 -0.009
H -1.069 0.808 0.920 0.004 -0.002 0.003
H 1.709 0.250 -0.361 -0.002 -0.007 -0.003
H -1.085 -0.869 -0.879 -0.018 -0.005 -0.004
H 1.733 -1.385 -2.089 -0.002 0.007 -0.004
H 0.737 -2.976 -3.563 0.006 0.002 -0.002
H -1.952 -2.258 -2.205 -0.001 -0.002 0.003